**Computed geometry and vibrations of CC(C)c1ccnc(CS(N)(=O)=O)n1, C8H13N3O2S (isolated molecules, Å, at the energy minimum)**

27
C8H13N3O2S
N -0.046 2.134 -3.636
C -0.544 -2.220 2.400
H 0.019 -0.373 3.340
H 2.072 -1.763 3.100
S 0.757 0.746 -3.332
H 1.942 -1.641 1.339
C -0.777 1.254 1.499
H -0.736 2.005 -4.362
H -1.617 -2.061 2.503
C -1.156 1.987 0.388
H -0.449 2.513 -2.784
C -0.517 0.286 -0.962
H -0.364 -2.750 1.467
H -0.210 -2.846 3.227
N -0.124 -0.497 0.038
C 0.220 -0.898 2.404
H -0.882 1.654 2.497
N -1.034 1.515 -0.854
C -0.346 -0.263 -2.348
H 0.116 -1.246 -2.303
O 1.865 1.064 -2.496
H -1.292 -0.321 -2.884
C -0.250 -0.014 1.281
H -1.570 2.982 0.486
H 2.279 -0.200 2.300
C 1.724 -1.137 2.279
O 0.923 0.088 -4.586

Frequencies (harmonic, cm-1): 25, 35, 69, 105, 120, 161, 206, 225, 253, 262, 296, 306, 316, 353, 370, 442, 449, 469, 496, 548, 595, 618, 676, 716, 754, 795, 822, 858, 875, 892, 927, 937, 959, 981, 1008, 1014, 1106, 1122, 1128, 1135, 1156, 1186, 1202, 1222, 1253, 1269, 1322, 1347, 1391, 1400, 1417, 1423, 1433, 1458, 1480, 1493, 1499, 1508, 1523, 1605, 1608, 1631, 3040, 3041, 3046, 3085, 3117, 3120, 3127, 3131, 3158, 3180, 3211, 3480, 3614
Zero-point energy: 572 kJ/mol
Entropy at 298.15 K (vibrations below 60 cm^-1 counted as 60): 491.7 J/(mol K)
Rotational constants (GHz): 1.278, 0.346, 0.311